Conformers (computed, gas phase, atoms numbered as in the SMILES, hydrogens last, ±0.1 kcal/mol):

**C#C[C@H](O)/C=C/C(=O)[SiH3]**

{"conformer": "1", "shape": "C2-C3-O4-H12 -56°; C2-C3-C5-C6 -1°; C5-C6-C7-O8 -179°", "relative_energy_kcal_per_mol": 0.00}
{"conformer": "2", "shape": "C2-C3-O4-H12 -49°; C2-C3-C5-C6 128°; C5-C6-C7-O8 178°", "relative_energy_kcal_per_mol": 0.11}
{"conformer": "3", "shape": "C2-C3-O4-H12 45°; C2-C3-C5-C6 122°; C5-C6-C7-O8 179°", "relative_energy_kcal_per_mol": 0.38}
{"conformer": "4", "shape": "C2-C3-O4-H12 50°; C2-C3-C5-C6 -12°; C5-C6-C7-O8 180°", "relative_energy_kcal_per_mol": 0.61}
{"conformer": "5", "shape": "C2-C3-O4-H12 42°; C2-C3-C5-C6 -113°; C5-C6-C7-O8 -180°", "relative_energy_kcal_per_mol": 0.63}

**C#C[C@H](O)/C=C\C(=O)[SiH3]**

{"conformer": "1", "shape": "C2-C3-O4-H12 166°; C2-C3-C5-C6 -164°; C5-C6-C7-O8 -22°; hydrogen bond O4-H···O8 2.01 Å", "relative_energy_kcal_per_mol": 0.00}
{"conformer": "2", "shape": "C2-C3-O4-H12 -61°; C2-C3-C5-C6 68°; C5-C6-C7-O8 23°; hydrogen bond O4-H···O8 1.85 Å", "relative_energy_kcal_per_mol": 0.43}
{"conformer": "3", "shape": "C2-C3-O4-H12 -61°; C2-C3-C5-C6 67°; C5-C6-C7-O8 22°; hydrogen bond O4-H···O8 1.85 Å", "relative_energy_kcal_per_mol": 0.47}
{"conformer": "4", "shape": "C2-C3-O4-H12 50°; C2-C3-C5-C6 -87°; C5-C6-C7-O8 12°", "relative_energy_kcal_per_mol": 1.37}

**C#C[C@H](O)/C=C/C(=O)c1ccccc1**

{"conformer": "1", "shape": "C2-C3-O4-H17 -61°; C2-C3-C5-C6 -1°; C5-C6-C7-O8 -12°; C6-C7-C9-C10 -16°", "relative_energy_kcal_per_mol": 0.00}
{"conformer": "2", "shape": "C2-C3-O4-H17 -47°; C2-C3-C5-C6 131°; C5-C6-C7-O8 10°; C6-C7-C9-C10 -165°", "relative_energy_kcal_per_mol": 0.06}
{"conformer": "3", "shape": "C2-C3-O4-H17 45°; C2-C3-C5-C6 122°; C5-C6-C7-O8 -12°; C6-C7-C9-C10 -15°", "relative_energy_kcal_per_mol": 0.06}
{"conformer": "4", "shape": "C2-C3-O4-H17 52°; C2-C3-C5-C6 -7°; C5-C6-C7-O8 18°; C6-C7-C9-C10 -165°", "relative_energy_kcal_per_mol": 0.74}
{"conformer": "5", "shape": "C2-C3-O4-H17 -54°; C2-C3-C5-C6 -3°; C5-C6-C7-O8 151°; C6-C7-C9-C10 148°", "relative_energy_kcal_per_mol": 0.97}

**C#C[C@H](O)/C=C\C(=O)c1ccccc1**

{"conformer": "1", "shape": "C2-C3-O4-H17 168°; C2-C3-C5-C6 -161°; C5-C6-C7-O8 -26°; C6-C7-C9-C10 -16°; hydrogen bond O4-H···O8 2.00 Å", "relative_energy_kcal_per_mol": 0.00}
{"conformer": "2", "shape": "C2-C3-O4-H17 169°; C2-C3-C5-C6 -159°; C5-C6-C7-O8 -29°; C6-C7-C9-C10 167°; hydrogen bond O4-H···O8 2.03 Å", "relative_energy_kcal_per_mol": 0.01}
{"conformer": "3", "shape": "C2-C3-O4-H17 -64°; C2-C3-C5-C6 60°; C5-C6-C7-O8 32°; C6-C7-C9-C10 -165°; hydrogen bond O4-H···O8 1.86 Å", "relative_energy_kcal_per_mol": 0.63}
{"conformer": "4", "shape": "C2-C3-O4-H17 -65°; C2-C3-C5-C6 98°; C5-C6-C7-O8 -16°; C6-C7-C9-C10 -23°; hydrogen bond O4-H···O8 1.79 Å", "relative_energy_kcal_per_mol": 1.34}
{"conformer": "5", "shape": "C2-C3-O4-H17 50°; C2-C3-C5-C6 -98°; C5-C6-C7-O8 23°; C6-C7-C9-C10 -163°", "relative_energy_kcal_per_mol": 2.01}

**C#C[C@H](O)/C=C\C(=O)c1cccs1**

{"conformer": "1", "shape": "C2-C3-O4-H16 166°; C2-C3-C5-C6 -164°; C5-C6-C7-O8 -20°; C6-C7-C9-C10 -3°; hydrogen bond O4-H···O8 1.99 Å", "relative_energy_kcal_per_mol": 0.00}
{"conformer": "2", "shape": "C2-C3-O4-H16 167°; C2-C3-C5-C6 -164°; C5-C6-C7-O8 -21°; C6-C7-C9-C10 177°; hydrogen bond O4-H···O8 1.99 Å", "relative_energy_kcal_per_mol": 0.58}
{"conformer": "3", "shape": "C2-C3-O4-H16 -62°; C2-C3-C5-C6 64°; C5-C6-C7-O8 24°; C6-C7-C9-C10 4°; hydrogen bond O4-H···O8 1.85 Å", "relative_energy_kcal_per_mol": 0.64}
{"conformer": "4", "shape": "C2-C3-O4-H16 -62°; C2-C3-C5-C6 66°; C5-C6-C7-O8 21°; C6-C7-C9-C10 3°; hydrogen bond O4-H···O8 1.84 Å", "relative_energy_kcal_per_mol": 0.66}
{"conformer": "5", "shape": "C2-C3-O4-H16 49°; C2-C3-C5-C6 -92°; C5-C6-C7-O8 14°; C6-C7-C9-C10 2°", "relative_energy_kcal_per_mol": 1.82}

**C#CCC(=O)/C=C/[C@H](N)O**

{"conformer": "1", "shape": "C2-C3-C4-O5 116°; C3-C4-C6-C7 -5°; C6-C7-C8-N9 133°; C7-C8-N9-H17 -59°; C7-C8-O10-H19 62°", "relative_energy_kcal_per_mol": 0.00}
{"conformer": "2", "shape": "C2-C3-C4-O5 -117°; C3-C4-C6-C7 4°; C6-C7-C8-N9 118°; C7-C8-N9-H17 -62°; C7-C8-O10-H19 -68°", "relative_energy_kcal_per_mol": 0.09}
{"conformer": "3", "shape": "C2-C3-C4-O5 -131°; C3-C4-C6-C7 -178°; C6-C7-C8-N9 137°; C7-C8-N9-H17 -177°; C7-C8-O10-H19 62°", "relative_energy_kcal_per_mol": 0.11}
{"conformer": "4", "shape": "C2-C3-C4-O5 134°; C3-C4-C6-C7 -174°; C6-C7-C8-N9 -127°; C7-C8-N9-H17 -62°; C7-C8-O10-H19 -56°", "relative_energy_kcal_per_mol": 0.39}
{"conformer": "5", "shape": "C2-C3-C4-O5 -132°; C3-C4-C6-C7 -180°; C6-C7-C8-N9 -127°; C7-C8-N9-H17 -62°; C7-C8-O10-H19 -56°", "relative_energy_kcal_per_mol": 0.61}